Computed positions (Å), a relaxed molecule. Atoms in no particular order

atom  x (Å)   y (Å)   z (Å)
C1    1.497   0.675   1.013
C2    0.469   -0.313  0.466
H3    -2.728  1.722   -1.111
O4    1.036   -1.268  -0.430
H5    2.281   0.849   0.276
H6    -2.116  0.570   -2.331
F7    2.094   -3.111  -0.791
O8    -1.176  2.780   0.549
F9    0.669   -3.072  0.822
O10   -1.751  0.046   -0.360
C11   -2.571  0.670   -1.342
H12   -3.519  0.142   -1.327
C13   -0.474  0.587   -0.290
H14   1.940   0.377   1.956
F15   2.533   -2.034  1.027
C16   -0.386  1.887   0.516
H17   -0.057  0.781   -1.287
H18   -0.077  -0.822  1.260
C19   1.570   -2.355  0.150
O20   0.763   1.890   1.234

Bonds of each atom but hydrogen, with their lengths:
C1: C2 1.527, H5 1.090, H14 1.084, O20 1.437
C2: C1 1.527, O4 1.427, C13 1.507, H18 1.090
O4: C2 1.427, C19 1.343
F7: C19 1.316
O8: C16 1.193
F9: C19 1.333
O10: C11 1.423, C13 1.389
C11: H3 1.088, H6 1.093, O10 1.423, H12 1.085
C13: C2 1.507, O10 1.389, C16 1.532, H17 1.098
F15: C19 1.341
C16: O8 1.193, C13 1.532, O20 1.355
C19: O4 1.343, F7 1.316, F9 1.333, F15 1.341
O20: C1 1.437, C16 1.355

Double bond: O8=C16

SMILES: CO[C@H]1C(=O)OC[C@@H]1OC(F)(F)F

Atoms in the order of the SMILES: C11, O10, C13, C16, O8, O20, C1, C2, O4, C19, F9, F7, F15